# Geometry (calculated, isolated molecules, Å, at the energy minimum)

27
C12H14O
H 2.7921 -3.7188 2.3345
C 1.1150 0.7373 0.5556
C 1.2152 -0.5131 1.0194
H -3.3395 -1.0790 -0.2260
H 1.9618 1.4027 0.6930
H -1.1632 -0.4882 -0.3202
C -3.4065 -0.8617 -1.2936
C -0.0330 2.7031 -0.3802
O -3.3544 0.5294 -1.5368
C -2.2195 2.5606 -1.3844
C 3.0360 -2.1944 0.9015
C 2.4414 -1.0617 1.6873
H -3.0706 3.0072 -1.8771
H 2.1923 -1.4196 2.6890
C -0.0435 1.3362 -0.1178
H -4.3671 -1.1953 -1.6709
H 3.3822 -1.9515 -0.0973
H -1.1034 4.3705 -1.2092
C -2.2350 1.1854 -1.1288
C -1.1197 3.3083 -1.0097
C -1.1579 0.5745 -0.5039
H 3.1752 -0.2603 1.7964
H -2.6070 -1.3852 -1.8207
H 0.3875 -1.2058 0.9108
C 3.1345 -3.4466 1.3445
H 0.8245 3.2943 -0.0891
H 3.5626 -4.2283 0.7340

Structure: C=CC/C=C/c1cccc(OC)c1

27
C12H14O
H -1.0188 0.9339 2.6675
H 2.3534 1.3767 -0.1233
H -2.2653 2.5757 -0.2944
C 1.5683 -1.0776 -0.8669
C -0.7875 2.4423 1.2125
C -0.9010 -2.2786 -1.3095
H 2.6351 0.2356 1.2109
C -2.3528 0.5998 0.4560
H -3.2945 0.7803 0.9617
H -2.7596 -1.4362 0.4598
H -0.8866 1.6005 -0.7371
C 2.9444 0.5187 0.2033
H 0.1649 -3.6097 -2.6125
C 0.4357 -0.5850 -0.2286
C -2.0337 -0.6755 0.1944
H -0.0131 2.4052 3.1677
H 3.9968 0.7816 0.2057
C 0.2386 -2.7602 -1.9480
H 2.3664 -2.5285 -2.2196
H 0.5078 0.2293 0.4754
C -1.5700 1.8225 0.0863
H -0.3454 3.4092 0.9966
C -0.8145 -1.1762 -0.4611
C -0.5960 1.8969 2.4131
H -1.8600 -2.7499 -1.4769
O 2.8170 -0.5660 -0.6960
C 1.4707 -2.1648 -1.7372

Structure: C=CC/C=C\c1cccc(OC)c1

18
C8H7FO2
O 1.3446 0.5140 1.5658
C -1.3137 -0.0483 -2.6712
H -1.6839 -1.6079 0.3146
H 1.0644 0.6813 3.6161
H 0.1962 1.4456 -3.0702
C 0.2956 -0.2667 1.2995
O -0.2025 -1.0112 2.1090
F 1.3353 1.5189 -0.8226
C 0.3003 0.7143 -1.0756
H 2.6798 1.0756 2.9609
H 2.1467 -0.6241 3.1062
H -1.7339 -0.0099 -3.6657
C -1.2934 -0.9487 -0.4467
C 1.8365 0.3976 2.9061
C -0.2384 0.7672 -2.3515
H -2.6801 -1.5491 -1.9618
C -0.2089 -0.1375 -0.0970
C -1.8446 -0.9109 -1.7161

Structure: COC(=O)c1ccccc1F

35
C11H11BF3N2O4PS2
C 0.8424 -0.2623 4.0170
F 3.9391 2.7824 1.6568
H 1.1697 -1.7987 1.5656
O -1.3846 -2.8648 -2.9254
H -0.7827 0.5506 1.9651
H 2.8541 -1.5015 1.0740
H -2.0297 0.7274 -4.7530
C -0.4342 1.9406 0.3598
S -2.0574 2.2673 -0.2324
O -1.8936 -1.8506 -4.8421
C 2.1718 -1.5549 1.9205
C 3.4585 2.1374 0.5934
F 3.7456 2.8780 -0.4844
O -1.7212 -2.3189 -0.3867
H -1.6830 -2.7424 -5.1466
C -2.0645 1.2085 -1.6417
H 0.5441 0.6742 4.4863
N -2.0942 1.7113 -2.8577
C -0.0663 1.1179 1.3924
H -2.9017 0.3787 0.7069
C 1.9849 1.8958 0.6976
C 1.3419 1.0761 1.5981
H 1.2182 -0.9232 4.7979
H -1.4395 -2.6529 -1.2565
C -1.9410 -0.5283 -2.9528
H -0.0259 -0.7336 3.5567
S 0.9194 2.6953 -0.3780
C -1.7186 -1.8561 -3.5141
C -2.0332 0.6322 -3.6817
P 2.2155 0.0397 2.8366
H 2.5171 -2.3451 2.5873
O -2.6824 -0.5582 0.7462
B -2.1246 -1.0475 -0.3836
F 4.1404 0.9917 0.4832
N -1.9846 -0.1661 -1.6047

Structure: CP(C)c1cc(Sc2ncc(C(=O)O)n2B(O)O)sc1C(F)(F)F